**Geometry, computed (gas phase, Å, at the energy minimum)**

**OCCc1cc(CF)n[nH]1, C6H9FN2O**

19
OCCc1cc(CF)n[nH]1 C6H9FN2O
O -2.8416 0.6674 0.6551
H 0.0240 2.3272 0.7865
H -1.6896 -0.7538 -0.6070
H -1.1570 2.2109 -0.5100
C -0.0189 0.4412 -0.1522
C -1.8109 1.3822 1.3365
C -0.7150 1.6704 0.3296
C 1.3180 0.1291 -0.2672
C 1.3421 -1.1810 -0.7908
H 2.1547 0.7516 -0.0036
H -3.5217 0.4315 1.2874
C 2.5128 -2.0364 -1.1054
F 3.1929 -2.3789 0.0625
H 2.1774 -2.9538 -1.5832
N -0.6907 -0.6452 -0.6027
H -2.2027 2.3209 1.7334
N 0.1121 -1.6482 -0.9870
H 3.2289 -1.5222 -1.7444
H -1.4149 0.7871 2.1627

Rotational constants (GHz): 3.690, 0.627, 0.586

**Cc1cscc1S, C5H6S2**

13
Cc1cscc1S C5H6S2
S -2.0190 0.1561 1.4550
H -1.8993 1.7577 -0.3783
H 1.6313 1.2040 -1.1491
C -0.6870 -0.9158 1.5410
C 0.6427 0.8770 -1.4738
C -1.3698 0.9395 0.0808
H -0.6368 -1.6662 2.3113
S 1.7257 -1.5242 0.2537
H 0.1561 1.7077 -1.9789
C -0.1732 0.4103 -0.3107
H 0.7859 0.0730 -2.1967
C 0.2161 -0.6692 0.5460
H 1.6274 -2.3499 1.2997

Rotational constants (GHz): 3.137, 1.462, 1.003

**C=CCCC(F)F, C5H8F2**

15
C=CCCC(F)F C5H8F2
C -0.5426 1.1852 -0.2152
C -0.9077 -0.1138 0.5041
H 1.4937 0.6073 -0.7671
F 1.2129 2.5691 -0.9277
H 0.9200 -2.0639 1.1611
H -0.9185 -1.4934 -1.2186
C 0.4439 -2.1995 0.1988
C -0.4639 -1.3323 -0.2460
H -1.9914 -0.1401 0.6284
C 0.9423 1.4062 -0.2747
H -0.9802 2.0453 0.2914
F 1.4462 1.5349 0.9854
H -0.9163 1.1740 -1.2401
H 0.7302 -3.0644 -0.3815
H -0.4686 -0.1147 1.5018

Rotational constants (GHz): 4.661, 1.454, 1.354

**CS[C@@H](O)C(=O)OCC(C)=O, C6H10O4S**

21
CS[C@@H](O)C(=O)OCC(C)=O C6H10O4S
H -2.3533 2.2450 0.5329
H 2.1229 0.6677 -1.9349
C 1.7943 1.0712 -0.1034
C 0.3499 0.9702 -0.5399
H 1.9468 1.9751 0.4823
H 2.2847 -2.5679 0.5004
S 2.1379 -0.2942 1.0601
H 1.0799 -1.7828 -0.5367
H 2.8212 -1.5661 -0.8586
H -0.8935 -0.8005 1.5558
C -2.5574 0.1230 0.5613
C -1.7037 -1.0679 0.8780
H -1.2468 -1.4236 -0.0472
O 0.0280 0.4676 -1.5903
O 2.6238 1.0793 -1.2191
H -2.0332 1.4478 -1.0263
C 2.0648 -1.6801 -0.0869
O -0.4914 1.4702 0.3627
H -2.3243 -1.8490 1.3042
C -1.8880 1.3914 0.0514
O -3.7625 0.1237 0.6545

Rotational constants (GHz): 1.691, 0.582, 0.508

**C=C[C@@H](C)C[C@@H](C=C)[S@@](C)=O, C9H16OS**

27
C=C[C@@H](C)C[C@@H](C=C)[S@@](C)=O C9H16OS
H -1.3324 -3.5371 -0.4480
C -0.4903 1.2888 -0.9396
C 0.6304 0.4612 -0.4110
C -0.5903 -2.0307 0.8288
H 1.3177 2.0349 -2.7215
C 2.1899 1.4554 -2.4287
H 0.2688 -2.6228 1.1354
H 3.1037 1.9697 -2.7150
C -1.3166 0.8918 -1.9074
H 0.4408 1.1537 1.6091
H 0.0711 -1.2789 3.3828
H 1.4180 -0.2966 1.4434
H -2.1186 1.5267 -2.2559
H 0.7142 -0.4806 -0.9603
O 2.0873 2.6809 -0.0955
H 2.1660 0.4606 -2.8717
H -1.2145 -0.0828 -2.3677
C 0.5066 0.1954 1.0891
H -1.6844 -1.3826 3.2511
H -0.9005 0.1927 3.4307
H -1.6046 -0.1925 1.0658
C -0.7021 -0.6722 1.4524
S 2.2380 1.3090 -0.6420
C -0.8141 -0.7915 2.9709
C -1.4580 -2.5432 -0.0427
H -2.3223 -1.9770 -0.3658
H -0.6039 2.2673 -0.4868

Rotational constants (GHz): 1.418, 0.577, 0.496